**Conformers (calculated, gas phase, atoms numbered as in the SMILES, hydrogens last, ±0.004 eV)**

CSCSCSC:

{"conformer": "1", "shape": "C1-S2-C3-S4 163°; S2-C3-S4-C5 -70°; C3-S4-C5-S6 -62°; S4-C5-S6-C7 -65°", "energy_above_the_lowest_ev": 0.000}
{"conformer": "2", "shape": "C1-S2-C3-S4 65°; S2-C3-S4-C5 66°; C3-S4-C5-S6 -156°; S4-C5-S6-C7 72°", "energy_above_the_lowest_ev": 0.016}
{"conformer": "3", "shape": "C1-S2-C3-S4 64°; S2-C3-S4-C5 65°; C3-S4-C5-S6 173°; S4-C5-S6-C7 -71°", "energy_above_the_lowest_ev": 0.032}
{"conformer": "4", "shape": "C1-S2-C3-S4 164°; S2-C3-S4-C5 -69°; C3-S4-C5-S6 -69°; S4-C5-S6-C7 164°", "energy_above_the_lowest_ev": 0.088}
{"conformer": "5", "shape": "C1-S2-C3-S4 172°; S2-C3-S4-C5 -69°; C3-S4-C5-S6 -168°; S4-C5-S6-C7 72°", "energy_above_the_lowest_ev": 0.119}

CSCSC[Si](C)(C)C:

{"conformer": "1", "shape": "C1-S2-C3-S4 65°; S2-C3-S4-C5 64°; C3-S4-C5-Si6 -172°; S4-C5-Si6-C7 -178°", "energy_above_the_lowest_ev": 0.000}
{"conformer": "2", "shape": "C1-S2-C3-S4 63°; S2-C3-S4-C5 63°; C3-S4-C5-Si6 91°; S4-C5-Si6-C7 -176°", "energy_above_the_lowest_ev": 0.044}
{"conformer": "3", "shape": "C1-S2-C3-S4 73°; S2-C3-S4-C5 -171°; C3-S4-C5-Si6 178°; S4-C5-Si6-C7 176°", "energy_above_the_lowest_ev": 0.093}
{"conformer": "4", "shape": "C1-S2-C3-S4 168°; S2-C3-S4-C5 -70°; C3-S4-C5-Si6 178°; S4-C5-Si6-C7 -59°", "energy_above_the_lowest_ev": 0.099}

CSCSCc1ccc(C#N)cc1:

{"conformer": "1", "shape": "C1-S2-C3-S4 -65°; S2-C3-S4-C5 -61°; C3-S4-C5-C6 -60°; S4-C5-C6-C7 109°", "energy_above_the_lowest_ev": 0.000}
{"conformer": "2", "shape": "C1-S2-C3-S4 164°; S2-C3-S4-C5 -65°; C3-S4-C5-C6 -56°; S4-C5-C6-C7 -71°", "energy_above_the_lowest_ev": 0.071}
{"conformer": "3", "shape": "C1-S2-C3-S4 -65°; S2-C3-S4-C5 -66°; C3-S4-C5-C6 169°; S4-C5-C6-C7 -85°", "energy_above_the_lowest_ev": 0.082}
{"conformer": "4", "shape": "C1-S2-C3-S4 66°; S2-C3-S4-C5 66°; C3-S4-C5-C6 -174°; S4-C5-C6-C7 -88°", "energy_above_the_lowest_ev": 0.082}
{"conformer": "5", "shape": "C1-S2-C3-S4 -73°; S2-C3-S4-C5 172°; C3-S4-C5-C6 61°; S4-C5-C6-C7 65°", "energy_above_the_lowest_ev": 0.135}